Enthalpies of isomers (computed, isolated molecules, 298.15 K, ±1.7 kJ/mol):

**C12H15N3O4**

isomer: enthalpy above the lowest of these (kJ/mol)
O=[N+]([O-])c1ncncc1O[C@H]1CO[C@@H]2CCCC[C@@H]21: 0.0
O=[N+]([O-])c1ncncc1O[C@H]1CO[C@H]2CCCC[C@H]21: 6.7
O=[N+]([O-])c1ncncc1O[C@H]1CO[C@@H]2CCCC[C@H]21: 7.5
O=[N+]([O-])c1ncncc1O[C@H]1CO[C@H]2CCCC[C@@H]21: 11.1

**C7H9ClO4**

O=C(O)C/C(O)=C/C(=O)CCCl: 0.0
O=C(O)CCC(=O)C(=O)CCCl: 12.6
O=C(CCCl)OC(=O)C[C@H]1CO1: 134.9